Computed geometry (gas phase, Å, at the energy minimum)

41
C14H22N4S
H -3.270 2.428 -0.094
N 5.304 -1.297 -1.070
H 6.629 -1.675 2.173
C 6.036 -1.542 1.283
C 0.803 -0.731 -0.346
N 2.157 -0.955 0.184
H 0.465 -2.736 0.233
H -0.461 -2.506 2.286
H -2.039 3.190 -2.156
C -2.105 0.624 -0.042
C -2.152 0.457 1.483
C -0.826 1.304 -0.543
C 0.486 0.725 -0.015
H -0.868 0.404 -2.508
H -4.122 1.924 -2.345
C -0.488 -1.550 1.760
H 0.263 -0.926 2.249
H -0.978 -1.939 -0.315
H -0.862 2.332 -0.156
C 4.327 -1.229 -0.188
H -2.164 2.180 -3.604
C -3.300 1.424 -0.550
N -3.287 1.469 -2.005
C -1.885 -0.965 1.979
H -2.188 -0.357 -0.515
H 0.033 1.919 -2.428
H 1.300 1.328 -0.427
H 0.834 -0.875 -1.429
C -0.859 1.404 -2.067
H -1.459 1.155 1.961
C -2.105 2.151 -2.516
H -3.147 0.740 1.835
H 3.987 -1.325 1.998
C 4.687 -1.363 1.182
H -2.093 -0.995 3.052
N 3.020 -1.027 -0.711
S 6.718 -1.528 -0.278
C -0.089 -1.798 0.299
H -2.615 -1.632 1.510
H 0.537 0.851 1.068
H -4.226 0.943 -0.228
SMILES: c1cc(/N=N/[C@H]2CCCC[C@H]3CNCC[C@@H]3C2)ns1